**Computed enthalpies of isomers (gas phase, 298.15 K, from a machine-learned potential, ±0.2 kcal/mol)**

C16H15Cl

{"isomer": "ClC/C=C\\c1cccc(Cc2ccccc2)c1", "enthalpy_above_the_lowest_of_these_kcal_per_mol": 0.5}
{"isomer": "ClC/C=C/c1cccc(Cc2ccccc2)c1", "enthalpy_above_the_lowest_of_these_kcal_per_mol": 0.0}

C8H14FNO

{"isomer": "CC(=O)[C@H]1CCCN[C@@H](F)C1", "enthalpy_above_the_lowest_of_these_kcal_per_mol": 2.3}
{"isomer": "CC(=O)[C@H]1CCCN[C@H](F)C1", "enthalpy_above_the_lowest_of_these_kcal_per_mol": 0.0}